# Isomers, calculated (gas phase, 298.15 K)

## C12H12O (±0.01 eV)

{"isomer": "CC#C[C@H]1O[C@@H]1c1ccc(C)cc1", "enthalpy_above_the_lowest_of_these_ev": 0.000}
{"isomer": "CC#C[C@H]1O[C@H]1c1ccc(C)cc1", "enthalpy_above_the_lowest_of_these_ev": 0.007}

## C13H13NO (±0.011 eV)

{"isomer": "C=C(C)C/C(O)=C/c1ccc(C#N)cc1", "enthalpy_above_the_lowest_of_these_ev": 0.000}
{"isomer": "C=C(C)C/C(O)=C\\c1ccc(C#N)cc1", "enthalpy_above_the_lowest_of_these_ev": 0.110}

## C14H17BrN2O3 (±0.04 eV)

{"isomer": "CC(=O)[C@H]1CCC[C@H](C(=O)O)[C@H]1Cc1ccnnc1Br", "enthalpy_above_the_lowest_of_these_ev": 0.000}
{"isomer": "CNc1ccc(CNC(C)=O)cc1OC(=O)[C@H]1C[C@@H]1Br", "enthalpy_above_the_lowest_of_these_ev": 0.136}

## C8H7NO (±0.02 eV)

{"isomer": "O=C=NCc1ccccc1", "enthalpy_above_the_lowest_of_these_ev": 0.000}
{"isomer": "C=Cc1ccnc(C=O)c1", "enthalpy_above_the_lowest_of_these_ev": 0.800}
{"isomer": "CC#Cc1ccnc(O)c1", "enthalpy_above_the_lowest_of_these_ev": 1.233}

## C6H5N5O4S (±0.03 eV)

{"isomer": "NC(=O)c1nonc1O[C@H](S)c1ncon1", "enthalpy_above_the_lowest_of_these_ev": 0.000}
{"isomer": "C=Cc1conc1S(=O)(=O)Nc1nnon1", "enthalpy_above_the_lowest_of_these_ev": 1.943}

## C6H10O4S (±0.009 eV)

{"isomer": "C[S@](=O)CC(=O)C[C@@H](O)C=O", "enthalpy_above_the_lowest_of_these_ev": 0.000}
{"isomer": "C[S@](=O)CC(=O)C[C@H](O)C=O", "enthalpy_above_the_lowest_of_these_ev": 0.058}

## C9H14F2 (±0.009 eV)

{"isomer": "CC(C)/C=C/[C@H]1C[C@@H]1C(F)F", "enthalpy_above_the_lowest_of_these_ev": 0.000}
{"isomer": "CC(C)/C=C/[C@H]1C[C@H]1C(F)F", "enthalpy_above_the_lowest_of_these_ev": 0.010}
{"isomer": "CC(C)/C=C\\[C@H]1C[C@@H]1C(F)F", "enthalpy_above_the_lowest_of_these_ev": 0.016}
{"isomer": "CC(C)/C=C\\[C@H]1C[C@H]1C(F)F", "enthalpy_above_the_lowest_of_these_ev": 0.057}

## C4H4N2O4S2 (±0.02 eV)

{"isomer": "CS(=O)(=O)c1nc([N+](=O)[O-])cs1", "enthalpy_above_the_lowest_of_these_ev": 0.000}
{"isomer": "CS(=O)(=O)c1csc([N+](=O)[O-])n1", "enthalpy_above_the_lowest_of_these_ev": 0.040}
{"isomer": "CS(=O)(=O)c1cnsc1[N+](=O)[O-]", "enthalpy_above_the_lowest_of_these_ev": 0.289}